Calculated vibrations (gas phase, harmonic)

CC/C=C/C(=O)OCc1ccc(F)cc1, C12H13FO2:

Harmonic vibrations (cm^-1): 22, 28, 48, 78, 108, 119, 163, 202, 217, 260, 274, 293, 352, 369, 422, 426, 465, 494, 530, 584, 645, 675, 724, 736, 778, 791, 832, 850, 871, 878, 898, 932, 963, 986, 1002, 1011, 1019, 1036, 1059, 1112, 1117, 1120, 1178, 1202, 1244, 1266, 1288, 1297, 1322, 1322, 1338, 1350, 1387, 1410, 1424, 1452, 1476, 1497, 1508, 1516, 1554, 1645, 1659, 1709, 1774, 3026, 3045, 3054, 3088, 3119, 3127, 3148, 3161, 3181, 3203, 3212, 3217, 3218
Zero-point energy: 593 kJ/mol
Entropy at 298.15 K (vibrations below 60 cm^-1 counted as 60): 503.2 J/(mol K)
Rotational constants (GHz): 1.221, 0.229, 0.221

NNCO[C@]1(Cl)N[C@@]1(Br)C(N)=O, C4H8BrClN4O2:

Harmonic vibrations (cm^-1): 20, 53, 70, 80, 112, 147, 186, 198, 237, 256, 306, 327, 351, 388, 408, 457, 472, 526, 550, 628, 662, 706, 775, 796, 857, 910, 934, 946, 997, 1024, 1112, 1127, 1169, 1203, 1223, 1236, 1299, 1345, 1375, 1400, 1444, 1513, 1525, 1627, 1681, 1772, 3058, 3130, 3442, 3467, 3558, 3578, 3602, 3737
Zero-point energy: 383 kJ/mol
Entropy at 298.15 K (vibrations below 60 cm^-1 counted as 60): 488.5 J/(mol K)
Rotational constants (GHz): 0.795, 0.446, 0.323

CC(=O)[C@H](C)CCS(C)(=O)=O, C7H14O3S:

Harmonic vibrations (cm^-1): 43, 53, 88, 113, 143, 170, 195, 206, 226, 256, 267, 276, 317, 375, 414, 434, 493, 544, 599, 616, 694, 727, 781, 847, 896, 955, 972, 982, 986, 1010, 1024, 1083, 1114, 1151, 1174, 1177, 1211, 1265, 1326, 1336, 1353, 1358, 1385, 1391, 1412, 1418, 1458, 1463, 1465, 1476, 1477, 1484, 1506, 1511, 1764, 3038, 3045, 3054, 3061, 3067, 3070, 3105, 3118, 3119, 3122, 3135, 3162, 3168, 3176
Zero-point energy: 550 kJ/mol
Entropy at 298.15 K (vibrations below 60 cm^-1 counted as 60): 471.8 J/(mol K)
Rotational constants (GHz): 1.615, 0.641, 0.585

O=C(Nc1cccc(/C=N/[C@]23CCS[C@H]2CNC3)c1)[C@H]1CCOS1, C17H21N3O2S2:

Harmonic vibrations (cm^-1): 14, 17, 35, 38, 48, 54, 80, 87, 109, 136, 158, 183, 201, 224, 231, 261, 274, 303, 312, 335, 348, 374, 392, 425, 441, 469, 482, 501, 532, 549, 570, 588, 605, 610, 646, 688, 696, 708, 712, 715, 719, 769, 784, 798, 819, 834, 860, 884, 894, 897, 918, 937, 944, 953, 970, 972, 999, 1006, 1011, 1011, 1015, 1018, 1033, 1049, 1060, 1086, 1092, 1106, 1121, 1136, 1152, 1157, 1176, 1182, 1197, 1210, 1216, 1241, 1253, 1255, 1266, 1272, 1289, 1297, 1300, 1319, 1326, 1335, 1340, 1351, 1353, 1382, 1398, 1403, 1442, 1455, 1478, 1488, 1496, 1510, 1510, 1523, 1532, 1586, 1637, 1658, 1696, 1740, 2970, 2971, 3018, 3022, 3057, 3058, 3079, 3084, 3095, 3100, 3108, 3115, 3126, 3131, 3142, 3154, 3191, 3214, 3252, 3522, 3557
Zero-point energy: 964 kJ/mol
Entropy at 298.15 K (vibrations below 60 cm^-1 counted as 60): 647.8 J/(mol K)
Rotational constants (GHz): 0.406, 0.078, 0.069